**Calculated conformers of CC[C@@H]1CC[C@@H](C(N)=O)[C@@H](S(C)(=O)=O)C1 (isolated molecules, atoms numbered as in the SMILES, hydrogens last, from a machine-learned potential, ±0.004 eV)**

conformer,shape,relative energy (eV)
1,C1-C2-C3-C4 -174°; C5-C6-C7-N8 -13°; C6-C7-N8-H27 172°; C6-C10-S11-C12 -106°; C2 on C3 equatorial; C7 on C6 equatorial; S11 on C10 axial,0.000
2,C1-C2-C3-C4 -64°; C5-C6-C7-N8 -14°; C6-C7-N8-H27 24°; C6-C10-S11-C12 -106°; C2 on C3 equatorial; C7 on C6 equatorial; S11 on C10 axial,0.002
3,C1-C2-C3-C4 64°; C5-C6-C7-N8 -12°; C6-C7-N8-H27 25°; C6-C10-S11-C12 -106°; C2 on C3 equatorial; C7 on C6 equatorial; S11 on C10 axial,0.040
4,C1-C2-C3-C4 -172°; C5-C6-C7-N8 36°; C6-C7-N8-H27 167°; C6-C10-S11-C12 163°; C2 on C3 equatorial; C7 on C6 equatorial; S11 on C10 axial,0.153
5,C1-C2-C3-C4 -64°; C5-C6-C7-N8 -160°; C6-C7-N8-H27 173°; C6-C10-S11-C12 -68°; C2 on C3 equatorial; C7 on C6 equatorial; S11 on C10 axial,0.182